**Computed conformers (gas phase, atoms numbered as in the SMILES, hydrogens last, ±0.4 kJ/mol)**

CCO[C@@H]1C[C@H](CCO)S1:

conformer	shape	relative energy (kJ/mol)
1	C1-C2-O3-C4 -179°; C2-O3-C4-C5 175°; C5-C6-C7-C8 -169°; C6-C7-C8-O9 -61°; C7-C8-O9-H24 175°	0.00
2	C1-C2-O3-C4 179°; C2-O3-C4-C5 175°; C5-C6-C7-C8 -60°; C6-C7-C8-O9 -77°; C7-C8-O9-H24 66°	1.09
3	C1-C2-O3-C4 -178°; C2-O3-C4-C5 174°; C5-C6-C7-C8 -171°; C6-C7-C8-O9 -180°; C7-C8-O9-H24 -175°	4.46
4	C1-C2-O3-C4 178°; C2-O3-C4-C5 175°; C5-C6-C7-C8 -171°; C6-C7-C8-O9 -179°; C7-C8-O9-H24 -65°	4.48
5	C1-C2-O3-C4 179°; C2-O3-C4-C5 176°; C5-C6-C7-C8 -171°; C6-C7-C8-O9 -178°; C7-C8-O9-H24 -174°	4.60

CO[C@@H]1C[C@@H]2CC[C@@](C)(C(C)=O)C[C@H]2S[C@@H]1OC:

conformer	shape	relative energy (kJ/mol)
1	C1-O2-C3-C4 -173°; C7-C8-C10-C11 166°; S15-C16-O17-C18 71°; O2 on C3 equatorial; C6 on C5 equatorial; C13 on C14 equatorial; O17 on C16 axial; C4 on C5 equatorial; C9 on C8 axial; C10 on C8 equatorial; S15 on C14 equatorial	0.00
2	C1-O2-C3-C4 -81°; C7-C8-C10-C11 165°; S15-C16-O17-C18 75°; O2 on C3 equatorial; C6 on C5 equatorial; C13 on C14 equatorial; O17 on C16 axial; C4 on C5 equatorial; C9 on C8 axial; C10 on C8 equatorial; S15 on C14 equatorial	2.57
3	C1-O2-C3-C4 -80°; C7-C8-C10-C11 -170°; S15-C16-O17-C18 74°; O2 on C3 equatorial; C6 on C5 equatorial; C13 on C14 equatorial; O17 on C16 axial; C4 on C5 equatorial; C9 on C8 axial; C10 on C8 equatorial; S15 on C14 equatorial	2.89
4	C1-O2-C3-C4 -81°; C7-C8-C10-C11 -74°; S15-C16-O17-C18 74°; O2 on C3 equatorial; C6 on C5 equatorial; C13 on C14 equatorial; O17 on C16 axial; C4 on C5 equatorial; C9 on C8 axial; C10 on C8 equatorial; S15 on C14 equatorial	3.53
5	C1-O2-C3-C4 -79°; C7-C8-C10-C11 78°; S15-C16-O17-C18 75°; O2 on C3 equatorial; C6 on C5 equatorial; C13 on C14 equatorial; O17 on C16 axial; C4 on C5 equatorial; C9 on C8 axial; C10 on C8 equatorial; S15 on C14 equatorial	3.81

CO[C@@H]1C[C@@H]2CC[C@](C)(C(C)=O)C[C@H]2S[C@@H]1OC:

conformer	shape	relative energy (kJ/mol)
1	C1-O2-C3-C4 -174°; C7-C8-C10-C11 -163°; S15-C16-O17-C18 71°; O2 on C3 equatorial; C6 on C5 equatorial; C13 on C14 equatorial; O17 on C16 axial; C4 on C5 equatorial; C9 on C8 equatorial; C10 on C8 axial; S15 on C14 equatorial	0.00
2	C1-O2-C3-C4 -178°; C7-C8-C10-C11 43°; S15-C16-O17-C18 68°; O2 on C3 equatorial; C6 on C5 equatorial; C13 on C14 equatorial; O17 on C16 axial; C4 on C5 equatorial; C9 on C8 equatorial; C10 on C8 axial; S15 on C14 equatorial	0.31
3	C1-O2-C3-C4 42°; C7-C8-C10-C11 -164°; S15-C16-O17-C18 72°; O2 on C3 equatorial; C6 on C5 equatorial; C13 on C14 equatorial; O17 on C16 axial; C4 on C5 equatorial; C9 on C8 equatorial; C10 on C8 axial; S15 on C14 equatorial	5.60
4	C1-O2-C3-C4 43°; C7-C8-C10-C11 45°; S15-C16-O17-C18 69°; O2 on C3 equatorial; C6 on C5 equatorial; C13 on C14 equatorial; O17 on C16 axial; C4 on C5 equatorial; C9 on C8 equatorial; C10 on C8 axial; S15 on C14 equatorial	6.54
5	C1-O2-C3-C4 43°; C7-C8-C10-C11 60°; S15-C16-O17-C18 69°; O2 on C3 equatorial; C6 on C5 equatorial; C13 on C14 equatorial; O17 on C16 axial; C4 on C5 equatorial; C9 on C8 equatorial; C10 on C8 axial; S15 on C14 equatorial	9.60

CO[C@@H]1C[C@H]2CC[C@](C)(C(C)=O)C[C@@H]2S[C@@H]1OC:

conformer	shape	relative energy (kJ/mol)
1	C1-O2-C3-C4 -167°; C7-C8-C10-C11 -164°; S15-C16-O17-C18 73°; O2 on C3 axial; C6 on C5 equatorial; C13 on C14 equatorial; O17 on C16 equatorial; C4 on C5 equatorial; C9 on C8 axial; C10 on C8 equatorial; S15 on C14 equatorial	0.00
2	C1-O2-C3-C4 -169°; C7-C8-C10-C11 -43°; S15-C16-O17-C18 73°; O2 on C3 axial; C6 on C5 equatorial; C13 on C14 equatorial; O17 on C16 equatorial; C4 on C5 equatorial; C9 on C8 axial; C10 on C8 equatorial; S15 on C14 equatorial	0.74
3	C1-O2-C3-C4 -167°; C7-C8-C10-C11 45°; S15-C16-O17-C18 73°; O2 on C3 axial; C6 on C5 equatorial; C13 on C14 equatorial; O17 on C16 equatorial; C4 on C5 equatorial; C9 on C8 axial; C10 on C8 equatorial; S15 on C14 equatorial	0.82
4	C1-O2-C3-C4 -165°; C7-C8-C10-C11 74°; S15-C16-O17-C18 70°	3.10
5	C1-O2-C3-C4 -86°; C7-C8-C10-C11 -167°; S15-C16-O17-C18 71°; O2 on C3 axial; C6 on C5 equatorial; C13 on C14 equatorial; O17 on C16 equatorial; C4 on C5 equatorial; C9 on C8 axial; C10 on C8 equatorial; S15 on C14 equatorial	6.13

CO[C@@H]1S[C@@H]2C[C@](C)(C(C)=O)CC[C@@H]2C[C@H]1OC:

conformer	shape	relative energy (kJ/mol)
1	C1-O2-C3-S4 -63°; C6-C7-C9-C10 47°; C15-C16-O17-C18 -154°	0.00
2	C1-O2-C3-S4 -78°; C6-C7-C9-C10 47°; C15-C16-O17-C18 -169°	5.79
3	C1-O2-C3-S4 -77°; C6-C7-C9-C10 168°; C15-C16-O17-C18 -169°	6.58
4	C1-O2-C3-S4 -80°; C6-C7-C9-C10 167°; C15-C16-O17-C18 -85°	7.17
5	C1-O2-C3-S4 68°; C6-C7-C9-C10 48°; C15-C16-O17-C18 -66°	7.56

NCCNS(=O)(=O)c1cccc(CN)c1:

conformer	shape	relative energy (kJ/mol)
1	H16-N1-C2-C3 -167°; N1-C2-C3-N4 54°; C2-C3-N4-S5 100°; C3-N4-S5-O6 52°; N4-S5-C8-C9 98°	0.00
2	H16-N1-C2-C3 167°; N1-C2-C3-N4 -58°; C2-C3-N4-S5 176°; C3-N4-S5-O6 -29°; N4-S5-C8-C9 74°	4.61
3	H16-N1-C2-C3 -160°; N1-C2-C3-N4 56°; C2-C3-N4-S5 89°; C3-N4-S5-O6 -158°; N4-S5-C8-C9 -105°	5.28
4	H16-N1-C2-C3 -73°; N1-C2-C3-N4 -58°; C2-C3-N4-S5 176°; C3-N4-S5-O6 -163°; N4-S5-C8-C9 80°	5.36
5	H16-N1-C2-C3 147°; N1-C2-C3-N4 53°; C2-C3-N4-S5 161°; C3-N4-S5-O6 -53°; N4-S5-C8-C9 -92°	6.33